Conformers, calculated (gas phase, atoms numbered as in the SMILES, hydrogens last, machine-learned potential, ±0.4 kJ/mol):

NC(=O)CCc1cccc(Br)c1

conformer: shape | energy above the lowest (kJ/mol)
1: H13-N1-C2-O3 4°; N1-C2-C4-C5 138°; C2-C4-C5-C6 -68°; C4-C5-C6-C7 90° | 0.00
2: H13-N1-C2-O3 -171°; N1-C2-C4-C5 -137°; C2-C4-C5-C6 68°; C4-C5-C6-C7 88° | 0.90
3: H13-N1-C2-O3 -179°; N1-C2-C4-C5 169°; C2-C4-C5-C6 178°; C4-C5-C6-C7 -95° | 5.04

CNc1sc([N+](=O)[O-])c2c1NC[C@H](CO)C2

1: C1-N2-C3-S4 0°; S4-C5-N6-O7 -178°; C12-C13-C14-O15 -71°; C13-C14-O15-H27 55° | 0.00
2: C1-N2-C3-S4 5°; S4-C5-N6-O7 -2°; C12-C13-C14-O15 62°; C13-C14-O15-H27 69° | 0.93
3: C1-N2-C3-S4 6°; S4-C5-N6-O7 179°; C12-C13-C14-O15 -58°; C13-C14-O15-H27 -173° | 2.23
4: C1-N2-C3-S4 101°; S4-C5-N6-O7 -4°; C12-C13-C14-O15 62°; C13-C14-O15-H27 177° | 3.29
5: C1-N2-C3-S4 5°; S4-C5-N6-O7 178°; C12-C13-C14-O15 177°; C13-C14-O15-H27 70° | 4.20

CN(C)CBB(O)O

1: C1-N2-C4-B5 -160°; N2-C4-B5-B6 16°; C4-B5-B6-O7 5°; B5-B6-O7-H18 -5°; B5-B6-O8-H19 -180°; hydrogen bond O7-H···N2 1.90 Å | 0.00
2: C1-N2-C4-B5 161°; N2-C4-B5-B6 -16°; C4-B5-B6-O7 175°; B5-B6-O7-H18 1°; B5-B6-O8-H19 5°; hydrogen bond O8-H···N2 1.93 Å | 7.49
3: C1-N2-C4-B5 -62°; N2-C4-B5-B6 180°; C4-B5-B6-O7 91°; B5-B6-O7-H18 180°; B5-B6-O8-H19 -180° | 38.81
4: C1-N2-C4-B5 -65°; N2-C4-B5-B6 178°; C4-B5-B6-O7 174°; B5-B6-O7-H18 -179°; B5-B6-O8-H19 -180° | 39.17

O=C1[C@H](c2ccncc2)CC[C@H]1c1ccco1

1: C2-C3-C4-C5 -123°; C11-C12-C13-C14 -126° | 0.00
2: C2-C3-C4-C5 -119°; C11-C12-C13-C14 130° | 1.36
3: C2-C3-C4-C5 128°; C11-C12-C13-C14 128° | 1.73
4: C2-C3-C4-C5 -113°; C11-C12-C13-C14 -132° | 4.41